## Computed bond strengths of COCNC(=S)NS (isolated molecules, 298.15 K, machine-learned potential, ±1.9 kJ/mol)

bond	radicals formed	bond dissociation enthalpy (kJ/mol)
C-O	methyl radical, [CH3] + [O]CNC(=S)NS	349.6
C-O	methoxy radical, C[O] + [CH2]NC(=S)NS	344.3
C-N	[CH2]OC + [NH]C(=S)NS	350.0
C-N	COC[NH] + S=[C]NS	392.9
C-N	COCN[C]=S + [NH]S	315.0
N-S	COCNC([NH])=S + sulfanyl radical, [SH]	255.7
C-H	[CH2]OCNC(=S)NS + hydrogen atom, [H]	406.3
C-H	CO[CH]NC(=S)NS + hydrogen atom, [H]	393.2
N-H	COC[N]C(=S)NS + hydrogen atom, [H]	419.1
N-H	COCNC(=S)[N]S + hydrogen atom, [H]	355.6
S-H	COCNC(=S)N[S] + hydrogen atom, [H]	299.0